Bond strengths of CS(=O)(=O)CC(O)N=O (calculated, gas phase, 298.15 K, some bonds left out, ±2 kJ/mol)

bond	radicals formed	bond dissociation enthalpy (kJ/mol)
C-N	CS(=O)(=O)C[CH]O + [N]=O	149
C-C	[CH2]S(C)(=O)=O + O=N[CH]O	274
C-H	CS(=O)(=O)C[C](O)N=O + hydrogen atom ([H])	293
C-S	C[S](=O)=O + [CH2]C(O)N=O	297
C-O	CS(=O)(=O)C[CH]N=O + hydroxyl radical ([OH])	299
C-S	methyl radical ([CH3]) + O=NC(O)C[S](=O)=O	309
C-H	[CH2]S(=O)(=O)CC(O)N=O + hydrogen atom ([H])	438